# Computed heats of reaction (isolated molecules, 298.15 K, from a machine-learned potential, ±0.8 kcal/mol)

reaction                                                                         reaction enthalpy (kcal/mol)  Gibbs energy of reaction (kcal/mol)
CS(=O)(=O)c1cnc(CCO)cn1 + C (methane) -> CCc1cnc(S(C)(=O)=O)cn1 + CO (methanol)  6.9                           4.2